## Bonds broken and formed, computed (isolated molecules, 298.15 K, bond dissociation enthalpies in kJ/mol, from a machine-learned potential, ±1.9 kJ/mol)

CC(F)CC#N + hydrogen, [H][H] → hydrogen cyanide, C#N + CC(C)F
Broken: C-C in CC(F)CC#N 507, H-H in hydrogen, [H][H] 435
Formed: C-H in hydrogen cyanide, C#N 528, C-H in CC(C)F 432
ΔH = 942 - 960 = -18 kJ/mol

CC(F)CC1CC1 + chlorine, ClCl → hydrogen chloride, Cl + CC(F)(Cl)CC1CC1
Broken: H-C in CC(F)CC1CC1 412, Cl-Cl in chlorine, ClCl 242
Formed: H-Cl in hydrogen chloride, Cl 431, C-Cl in CC(F)(Cl)CC1CC1 360
ΔH = 654 - 791 = -137 kJ/mol

CC(F)CCCO + chloromethane, CCl → 1-butanol, CCCCO + CC(F)Cl
Broken: C-C in CC(F)CCCO 384, C-Cl in chloromethane, CCl 350
Formed: C-C in 1-butanol, CCCCO 374, C-Cl in CC(F)Cl 358
ΔH = 734 - 732 = 2 kJ/mol

CC(F)P(C)C + ammonia, N → CP(C)C(F)CN + hydrogen, [H][H]
Broken: C-H in CC(F)P(C)C 424, N-H in ammonia, N 449
Formed: C-N in CP(C)C(F)CN 358, H-H in hydrogen, [H][H] 435
ΔH = 873 - 793 = 80 kJ/mol